**Electron affinities of radicals (computed, isolated molecules, 298.15 K, ±2 kJ/mol)**

| radical | anion | electron affinity (kJ/mol) |
| --- | --- | --- |
| [O]C(=O)CC(O)C=CO | O=C([O-])CC(O)C=CO | 407.7 |
| O=C(O)[CH]C(O)C=CO | O=C(O)[CH-]C(O)C=CO | 235.1 |
| [O]C=CC(O)CC(=O)O | O=C(O)CC(O)C=C[O-] | 253.6 |
| [NH]CC#[N+][O-] | [NH-]CC#[N+][O-] | 163.9 |
| N[CH]C#[N+][O-] | N[CH-]C#[N+][O-] | 118.3 |